Acidities, calculated (gas phase, 298.15 K, from a machine-learned potential, ±0.4 kcal/mol):

CC(O)CCCO

ion formed: atom, deprotonation enthalpy (kcal/mol)
CC([O-])CCCO: O, 358.8
CC(O)CCC[O-]: O, 374.2

CC(O)CCO

CC([O-])CCO: O, 359.6
CC(O)CC[O-]: O, 360.1

CC(O)CCc1ccccc1

CC([O-])CCc1ccccc1: O, 368.9

CC(O)CN

CC([O-])CN: O, 372.1
CC(O)C[NH-]: N, 383.9